**Interaction energies (computed, isolated molecules, molecules kept rigid in the shapes that they have in contact, zero with the same shapes far apart, ±0.4 kJ/mol)**

C#CC#C and tetrahydrofuran, C1CCOC1, H···O

distance (Å): interaction energy (kJ/mol)
1.63: -6
1.83: -18
2.03: -21
2.23: -19
2.43: -17
2.73: -13
3.03: -9
3.53: -5
4.03: -3
5.03: -1
6.03: -1
8.03: 0

CCN(C)C=O and uracil, O=c1cc[nH]c(=O)[nH]1, O···H

1.44: -13
1.64: -37
1.84: -42
2.04: -40
2.24: -34
2.54: -26
2.84: -19
3.34: -11
3.84: -7
4.84: -3
5.84: -1
7.84: 0

N[C@@H](Cl)CO and trimethylamine, CN(C)C, H···N

1.43: -15
1.63: -42
1.83: -48
2.03: -45
2.23: -39
2.53: -29
2.83: -21
3.33: -12
3.83: -7
4.83: -3
5.83: -1
7.83: 0

ethanol, CCO and indole, c1ccc2[nH]ccc2c1, O···H

1.54: -11
1.74: -28
1.94: -31
2.14: -29
2.34: -26
2.64: -20
2.94: -15
3.44: -9
3.94: -6
4.94: -3
5.94: -2
7.94: -1

hydrogen chloride, Cl and sulfur dioxide, O=S=O, Cl···O

3.00: -3
3.20: -10
3.40: -12
3.60: -11
3.80: -10
4.10: -7
4.40: -5
4.90: -3
5.40: -2
6.40: -1
7.40: -1
9.40: 0

hydrogen bromide, Br and sulfur dioxide, O=S=O, Br···O

3.21: -3
3.41: -9
3.61: -10
3.81: -9
4.01: -8
4.31: -6
4.61: -5
5.11: -3
5.61: -2
6.61: -1
7.61: 0
9.61: 0